Computed bond strengths of COC(=O)c1ccc2cccc(CO)c2c1 (isolated molecules, 298.15 K, ±3 kJ/mol)

bond,radicals formed,bond dissociation enthalpy (kJ/mol)
C-H,COC(=O)c1[c]cc2cccc(CO)c2c1 + [H] (hydrogen atom),478.0
C-H,COC(=O)c1[c]c2c(CO)cccc2cc1 + [H] (hydrogen atom),474.2
C-H,COC(=O)c1ccc2[c]ccc(CO)c2c1 + [H] (hydrogen atom),474.1
C-H,COC(=O)c1c[c]c2cccc(CO)c2c1 + [H] (hydrogen atom),473.8
C-H,COC(=O)c1ccc2c[c]cc(CO)c2c1 + [H] (hydrogen atom),472.1
C-H,COC(=O)c1ccc2cc[c]c(CO)c2c1 + [H] (hydrogen atom),471.9
C-C,CO[C]=O + OCc1cccc2cc[c]cc12,451.7
O-H,COC(=O)c1ccc2cccc(C[O])c2c1 + [H] (hydrogen atom),440.7
C-O,C[O] (methoxy radical) + O=[C]c1ccc2cccc(CO)c2c1,419.7
C-C,COC(=O)c1ccc2ccc[c]c2c1 + [CH2]O,416.5
C-H,[CH2]OC(=O)c1ccc2cccc(CO)c2c1 + [H] (hydrogen atom),414.7
C-O,[CH3] (methyl radical) + [O]C(=O)c1ccc2cccc(CO)c2c1,366.6
C-H,COC(=O)c1ccc2cccc([CH]O)c2c1 + [H] (hydrogen atom),343.5
C-O,[CH2]c1cccc2ccc(C(=O)OC)cc12 + [OH] (hydroxyl radical),335.4